## Calculated conformers (isolated molecules, atoms numbered as in the SMILES, hydrogens last, from a machine-learned potential, ±0.4 kJ/mol)

### CC(C)c1ccc2ccc(CO)nc2c1

conformer	shape	ΔE (kJ/mol)
1	C1-C2-C4-C5 -62°; C9-C10-C11-O12 -180°; C10-C11-O12-H29 0°; hydrogen bond O12-H···N13 1.98 Å	0.00
2	C1-C2-C4-C5 79°; C9-C10-C11-O12 -178°; C10-C11-O12-H29 -2°; hydrogen bond O12-H···N13 1.97 Å	1.21
3	C1-C2-C4-C5 118°; C9-C10-C11-O12 179°; C10-C11-O12-H29 1°; hydrogen bond O12-H···N13 1.98 Å	1.70
4	C1-C2-C4-C5 137°; C9-C10-C11-O12 180°; C10-C11-O12-H29 0°; hydrogen bond O12-H···N13 1.98 Å	1.87

### CC(C)c1ccc2ccc(Cl)cc2n1

conformer	shape	ΔE (kJ/mol)
1	C1-C2-C4-C5 119°	0.00
2	C1-C2-C4-C5 62°	1.54

### CC(C)c1ccc2ccc(F)nc2c1

conformer	shape	ΔE (kJ/mol)
1	C1-C2-C4-C5 62°	0.00
2	C1-C2-C4-C5 118°	1.62